Geometry and vibrations, calculated (gas phase, Å, at the energy minimum):

C#Cc1c[nH]c2cc(C(C)(C)C)ccc12, C14H15N:

30
C14H15N
C 1.218 -2.676 4.852
C 1.068 -2.622 3.654
C 0.883 -2.513 2.253
C 1.028 -3.513 1.323
N 0.761 -3.014 0.073
C 0.440 -1.679 0.171
C 0.099 -0.765 -0.829
C -0.187 0.540 -0.459
C -0.570 1.608 -1.479
C -0.592 1.063 -2.905
C -1.966 2.150 -1.152
C 0.446 2.755 -1.423
C -0.122 0.894 0.911
C 0.216 -0.010 1.897
C 0.505 -1.329 1.528
H 1.351 -2.733 5.903
H 1.301 -4.543 1.467
H 0.807 -3.541 -0.777
H 0.061 -1.080 -1.862
H 0.386 0.688 -3.207
H -1.322 0.259 -3.016
H -0.871 1.862 -3.592
H -2.707 1.351 -1.189
H -2.248 2.916 -1.877
H -2.000 2.597 -0.160
H 0.182 3.524 -2.149
H 0.474 3.217 -0.437
H 1.448 2.392 -1.653
H -0.347 1.912 1.199
H 0.257 0.290 2.935

Vibrational wavenumbers, cm⁻¹: 48, 61, 96, 142, 195, 209, 231, 263, 270, 277, 324, 336, 353, 379, 390, 414, 446, 450, 496, 511, 530, 574, 582, 630, 630, 664, 665, 746, 773, 796, 813, 834, 851, 871, 944, 945, 955, 961, 973, 1048, 1054, 1072, 1102, 1127, 1168, 1236, 1245, 1247, 1271, 1293, 1330, 1353, 1374, 1400, 1400, 1427, 1429, 1487, 1488, 1490, 1498, 1509, 1513, 1524, 1542, 1576, 1616, 1675, 2167, 3028, 3028, 3033, 3102, 3103, 3107, 3110, 3116, 3119, 3181, 3198, 3202, 3268, 3465, 3690
Zero-point energy: 658 kJ/mol
Entropy at 298.15 K (vibrations below 60 cm^-1 counted as 60): 482.4 J/(mol K)
Rotational constants (GHz): 1.490, 0.332, 0.289

C#Cc1c[nH]c2cc(C(C)=O)ccc12, C12H9NO:

23
C12H9NO
C 3.715 2.894 0.979
C 2.651 2.369 1.203
C 1.404 1.734 1.429
C 0.589 1.886 2.525
N -0.526 1.107 2.382
C -0.460 0.429 1.186
C -1.351 -0.467 0.614
C -1.017 -1.005 -0.623
C -1.974 -1.971 -1.238
C -1.635 -2.568 -2.580
O -3.006 -2.270 -0.668
C 0.188 -0.644 -1.263
C 1.070 0.251 -0.687
C 0.747 0.800 0.557
H 4.651 3.361 0.794
H 0.733 2.500 3.397
H -1.275 1.043 3.045
H -2.280 -0.758 1.084
H -2.435 -3.239 -2.874
H -0.695 -3.117 -2.526
H -1.516 -1.785 -3.329
H 0.430 -1.074 -2.223
H 1.991 0.524 -1.183

Vibrational wavenumbers, cm⁻¹: 51, 68, 97, 149, 178, 188, 235, 280, 313, 350, 409, 426, 478, 486, 523, 531, 551, 590, 603, 631, 635, 654, 669, 759, 770, 800, 828, 835, 911, 919, 971, 990, 1046, 1067, 1079, 1120, 1164, 1227, 1260, 1287, 1322, 1353, 1383, 1394, 1433, 1478, 1486, 1488, 1539, 1575, 1614, 1670, 1739, 2170, 3048, 3119, 3167, 3194, 3203, 3211, 3267, 3464, 3689
Zero-point energy: 461 kJ/mol
Entropy at 298.15 K (vibrations below 60 cm^-1 counted as 60): 451.7 J/(mol K)
Rotational constants (GHz): 1.813, 0.393, 0.324

C#Cc1c[nH]c2cc(CO)ccc12, C11H9NO:

22
C11H9NO
C 0.387 4.334 -1.656
C 0.705 3.200 -1.388
C 1.037 1.863 -1.055
C 2.247 1.242 -1.248
N 2.178 -0.048 -0.790
C 0.918 -0.292 -0.291
C 0.385 -1.447 0.278
C -0.933 -1.401 0.705
C -1.576 -2.627 1.303
O -0.675 -3.433 2.045
C -1.690 -0.221 0.564
C -1.158 0.921 -0.007
C 0.170 0.891 -0.443
H 0.119 5.332 -1.896
H 3.151 1.633 -1.681
H 2.927 -0.711 -0.822
H 0.966 -2.352 0.392
H -1.956 -3.277 0.515
H -2.430 -2.325 1.916
H -0.313 -2.889 2.748
H -2.712 -0.214 0.918
H -1.747 1.822 -0.108

Vibrational wavenumbers, cm⁻¹: 36, 86, 104, 148, 198, 236, 279, 330, 339, 397, 426, 446, 475, 496, 529, 586, 592, 624, 632, 659, 667, 767, 777, 814, 821, 834, 883, 957, 968, 999, 1069, 1072, 1111, 1157, 1173, 1210, 1261, 1265, 1310, 1349, 1365, 1390, 1418, 1437, 1487, 1512, 1543, 1579, 1620, 1676, 2168, 3024, 3085, 3172, 3191, 3198, 3268, 3463, 3693, 3833
Zero-point energy: 450 kJ/mol
Entropy at 298.15 K (vibrations below 60 cm^-1 counted as 60): 434.9 J/(mol K)
Rotational constants (GHz): 2.088, 0.463, 0.384

C#Cc1c[nH]c2cc(NC(C)=O)ccc12, C12H10N2O:

25
C12H10N2O
C -1.772 1.199 4.992
C -1.696 1.302 3.791
C -1.576 1.387 2.381
C -2.215 2.273 1.550
N -1.836 2.036 0.253
C -0.941 0.994 0.218
C -0.297 0.424 -0.880
C 0.568 -0.626 -0.610
N 1.292 -1.296 -1.614
C 1.351 -1.022 -2.952
C 2.320 -1.894 -3.716
O 0.710 -0.140 -3.493
C 0.770 -1.084 0.712
C 0.123 -0.506 1.783
C -0.753 0.558 1.541
H -1.845 1.121 6.048
H -2.913 3.054 1.794
H -2.156 2.550 -0.545
H -0.447 0.768 -1.890
H 1.874 -2.049 -1.291
H 2.420 -2.888 -3.285
H 1.979 -1.972 -4.743
H 3.299 -1.416 -3.713
H 1.454 -1.906 0.880
H 0.288 -0.866 2.788

Vibrational wavenumbers, cm⁻¹: 35, 47, 60, 94, 112, 148, 190, 235, 298, 307, 345, 400, 411, 434, 491, 499, 520, 529, 564, 584, 608, 630, 636, 647, 666, 698, 766, 781, 808, 816, 846, 890, 955, 969, 970, 1024, 1057, 1074, 1111, 1164, 1186, 1261, 1269, 1274, 1315, 1355, 1390, 1405, 1430, 1477, 1488, 1498, 1546, 1561, 1582, 1635, 1679, 1754, 2167, 3052, 3127, 3166, 3167, 3200, 3246, 3270, 3464, 3641, 3689
Zero-point energy: 507 kJ/mol
Entropy at 298.15 K (vibrations below 60 cm^-1 counted as 60): 483.3 J/(mol K)
Rotational constants (GHz): 1.871, 0.295, 0.256

C#Cc1ccc2c(-c3ccccc3)c[nH]c2c1, C16H11N:

28
C16H11N
C -3.392 3.744 3.355
C -2.785 2.990 2.634
C -2.059 2.097 1.783
C -0.723 1.762 2.102
C 0.010 0.903 1.309
C -0.589 0.348 0.168
C -0.136 -0.538 -0.872
C 1.177 -1.181 -0.993
C 1.832 -1.687 0.133
C 3.072 -2.304 0.014
C 3.677 -2.430 -1.231
C 3.032 -1.933 -2.359
C 1.796 -1.309 -2.240
C -1.184 -0.669 -1.747
N -2.253 0.078 -1.315
C -1.918 0.710 -0.143
C -2.668 1.575 0.647
H -3.926 4.408 3.989
H -0.280 2.198 2.985
H 1.034 0.669 1.564
H 1.355 -1.618 1.101
H 3.563 -2.692 0.896
H 4.641 -2.909 -1.323
H 3.497 -2.020 -3.331
H 1.312 -0.898 -3.116
H -1.254 -1.264 -2.641
H -3.146 0.125 -1.766
H -3.685 1.843 0.399

Vibrational wavenumbers, cm⁻¹: 44, 62, 74, 114, 138, 215, 231, 243, 311, 349, 388, 413, 421, 438, 455, 491, 523, 535, 608, 622, 627, 640, 647, 660, 677, 711, 758, 766, 778, 809, 819, 835, 861, 876, 932, 953, 972, 981, 990, 1005, 1018, 1051, 1098, 1110, 1131, 1159, 1172, 1183, 1199, 1264, 1290, 1304, 1326, 1348, 1365, 1370, 1428, 1481, 1491, 1526, 1534, 1593, 1603, 1627, 1656, 1672, 2161, 3176, 3181, 3190, 3193, 3197, 3198, 3208, 3209, 3256, 3463, 3693
Zero-point energy: 575 kJ/mol
Entropy at 298.15 K (vibrations below 60 cm^-1 counted as 60): 478.2 J/(mol K)
Rotational constants (GHz): 1.342, 0.243, 0.211

C#Cc1ccc2c(C#C)c[nH]c2c1, C12H7N:

20
C12H7N
C -0.246 2.126 -4.187
C -0.152 1.579 -3.114
C -0.035 0.930 -1.844
C 1.243 0.543 -1.375
C 1.398 -0.086 -0.157
C 0.261 -0.340 0.618
C 0.052 -0.958 1.900
C 1.050 -1.502 2.747
C 1.927 -1.956 3.443
C -1.300 -0.917 2.140
N -1.935 -0.314 1.086
C -1.005 0.050 0.139
C -1.175 0.685 -1.087
H -0.329 2.604 -5.131
H 2.102 0.753 -1.995
H 2.377 -0.379 0.196
H 2.689 -2.360 4.061
H -1.850 -1.277 2.991
H -2.923 -0.163 1.019
H -2.149 0.983 -1.450

Vibrational wavenumbers, cm⁻¹: 70, 97, 140, 144, 226, 258, 339, 393, 407, 412, 445, 495, 516, 527, 573, 589, 610, 630, 639, 643, 660, 670, 767, 768, 809, 822, 836, 875, 954, 973, 1072, 1112, 1154, 1164, 1263, 1266, 1315, 1349, 1362, 1426, 1490, 1534, 1576, 1607, 1673, 2163, 2170, 3194, 3199, 3211, 3269, 3462, 3463, 3690
Zero-point energy: 386 kJ/mol
Entropy at 298.15 K (vibrations below 60 cm^-1 counted as 60): 422.3 J/(mol K)
Rotational constants (GHz): 2.197, 0.486, 0.398